# Acidities, computed (isolated molecules, 298.15 K, ±2 kJ/mol)

## COc1nccc(C(=O)O)n1

ion formed	atom	deprotonation enthalpy (kJ/mol)
COc1nccc(C(=O)[O-])n1	O	1409

## COc1nccc(S(C)(=O)=O)n1

ion formed	atom	deprotonation enthalpy (kJ/mol)
[CH2-]S(=O)(=O)c1ccnc(OC)n1	C	1489